## Deprotonation enthalpies of CC(C)COC(=O)NCC(N)=O (calculated, gas phase, 298.15 K, machine-learned potential, ±0.5 kcal/mol)

ion formed,atom,deprotonation enthalpy (kcal/mol)
CC(C)COC(=O)[N-]CC(N)=O,N,348.2
CC(C)COC(=O)NCC([NH-])=O,N,349.4
CC(C)COC(=O)N[CH-]C(N)=O,C,365.3